# Computed bond dissociation enthalpy by substituent (isolated molecules, 298.15 K, from a machine-learned potential, ±0.5 kcal/mol)

substituent: molecule; product; bond dissociation enthalpy (kcal/mol)
isopropyl: CC(C)c1ccncc1Br; CC(C)c1c[c]ncc1Br + [H]; 107.7
methoxy: COc1ccncc1Br; COc1c[c]ncc1Br + [H]; 107.7
dimethylamino: CN(C)c1ccncc1Br; CN(C)c1c[c]ncc1Br + [H]; 107.8
cyclopropyl: Brc1cnccc1C1CC1; Brc1cn[c]cc1C1CC1 + [H]; 108.0
amino: Nc1ccncc1Br; Nc1c[c]ncc1Br + [H]; 108.0
aminomethyl: NCc1ccncc1Br; NCc1c[c]ncc1Br + [H]; 108.0
methyl: Cc1ccncc1Br; Cc1c[c]ncc1Br + [H]; 108.1
phenyl: Brc1cnccc1-c1ccccc1; Brc1cn[c]cc1-c1ccccc1 + [H]; 108.1
methylthio: CSc1ccncc1Br; CSc1c[c]ncc1Br + [H]; 108.2
hydroxymethyl: OCc1ccncc1Br; OCc1c[c]ncc1Br + [H]; 108.2
bromo: Brc1ccncc1Br; Brc1c[c]ncc1Br + [H]; 108.4
acetoxy: CC(=O)Oc1ccncc1Br; CC(=O)Oc1c[c]ncc1Br + [H]; 108.4
chloro: Clc1ccncc1Br; Clc1c[c]ncc1Br + [H]; 108.5
methoxycarbonyl: COC(=O)c1ccncc1Br; COC(=O)c1c[c]ncc1Br + [H]; 108.6
carboxy: O=C(O)c1ccncc1Br; O=C(O)c1c[c]ncc1Br + [H]; 108.7
carbamoyl: NC(=O)c1ccncc1Br; NC(=O)c1c[c]ncc1Br + [H]; 108.8
methylsulfonyl: CS(=O)(=O)c1ccncc1Br; CS(=O)(=O)c1c[c]ncc1Br + [H]; 108.8
trifluoromethyl: FC(F)(F)c1ccncc1Br; FC(F)(F)c1c[c]ncc1Br + [H]; 108.8
cyano: N#Cc1ccncc1Br; N#Cc1c[c]ncc1Br + [H]; 108.9
nitro: O=[N+]([O-])c1ccncc1Br; O=[N+]([O-])c1c[c]ncc1Br + [H]; 109.1

carbamoyl: NC(=O)c1ccc(C=O)nc1; NC(=O)c1[c]cc(C=O)nc1 + [H]; 110.9
tert-butyl: CC(C)(C)c1ccc(C=O)nc1; CC(C)(C)c1[c]cc(C=O)nc1 + [H]; 111.1
isopropyl: CC(C)c1ccc(C=O)nc1; CC(C)c1[c]cc(C=O)nc1 + [H]; 111.6
methyl: Cc1ccc(C=O)nc1; Cc1[c]cc(C=O)nc1 + [H]; 112.0
phenyl: O=Cc1ccc(-c2ccccc2)cn1; O=Cc1c[c]c(-c2ccccc2)cn1 + [H]; 112.3
H: 2-formylpyridine, O=Cc1ccccn1; O=Cc1c[c]ccn1 + [H]; 112.3
aminomethyl: NCc1ccc(C=O)nc1; NCc1[c]cc(C=O)nc1 + [H]; 112.5
hydroxymethyl: O=Cc1ccc(CO)cn1; O=Cc1c[c]c(CO)cn1 + [H]; 112.6
mercapto: O=Cc1ccc(S)cn1; O=Cc1c[c]c(S)cn1 + [H]; 112.7
amino: Nc1ccc(C=O)nc1; Nc1[c]cc(C=O)nc1 + [H]; 112.8
acetoxy: CC(=O)Oc1ccc(C=O)nc1; CC(=O)Oc1[c]cc(C=O)nc1 + [H]; 112.9
acetamido: CC(=O)Nc1ccc(C=O)nc1; CC(=O)Nc1[c]cc(C=O)nc1 + [H]; 113.1
hydroxy: O=Cc1ccc(O)cn1; O=Cc1c[c]c(O)cn1 + [H]; 113.2
formyl: O=Cc1ccc(C=O)nc1; O=Cc1[c]cc(C=O)nc1 + [H]; 113.3
ethynyl: C#Cc1ccc(C=O)nc1; C#Cc1[c]cc(C=O)nc1 + [H]; 113.6
bromo: O=Cc1ccc(Br)cn1; O=Cc1c[c]c(Br)cn1 + [H]; 113.7
trifluoromethyl: O=Cc1ccc(C(F)(F)F)cn1; O=Cc1c[c]c(C(F)(F)F)cn1 + [H]; 113.7
methylsulfonyl: CS(=O)(=O)c1ccc(C=O)nc1; CS(=O)(=O)c1[c]cc(C=O)nc1 + [H]; 113.9
cyano: N#Cc1ccc(C=O)nc1; N#Cc1[c]cc(C=O)nc1 + [H]; 114.2
nitro: O=Cc1ccc([N+](=O)[O-])cn1; O=Cc1c[c]c([N+](=O)[O-])cn1 + [H]; 115.5

vinyl: C=CCNC(=O)NCC(=O)OC; [CH2]C=C + COC(=O)CNC([NH])=O; 76.0
ethynyl: C#CCNC(=O)NCC(=O)OC; C#C[CH2] + COC(=O)CNC([NH])=O; 77.7
phenyl: COC(=O)CNC(=O)NCc1ccccc1; COC(=O)CNC([NH])=O + [CH2]c1ccccc1; 79.2
cyano: COC(=O)CNC(=O)NCC#N; COC(=O)CNC([NH])=O + [CH2]C#N; 81.1
formyl: COC(=O)CNC(=O)NCC=O; COC(=O)CNC([NH])=O + [CH2]C=O; 84.7
mercapto: COC(=O)CNC(=O)NCS; COC(=O)CNC([NH])=O + [CH2]S; 86.0
carboxy: COC(=O)CNC(=O)NCC(=O)O; COC(=O)CNC([NH])=O + [CH2]C(=O)O; 87.1
dimethylamino: COC(=O)CNC(=O)NCN(C)C; COC(=O)CNC([NH])=O + [CH2]N(C)C; 87.5
methoxycarbonyl: COC(=O)CNC(=O)NCC(=O)OC; [CH2]C(=O)OC + COC(=O)CNC([NH])=O; 87.6
amino: COC(=O)CNC(=O)NCN; COC(=O)CNC([NH])=O + [CH2]N; 88.1
carbamoyl: COC(=O)CNC(=O)NCC(N)=O; COC(=O)CNC([NH])=O + [CH2]C(N)=O; 89.9
acetamido: COC(=O)CNC(=O)NCNC(C)=O; COC(=O)CNC([NH])=O + [CH2]NC(C)=O; 90.2
chloro: COC(=O)CNC(=O)NCCl; COC(=O)CNC([NH])=O + [CH2]Cl; 91.2
bromo: COC(=O)CNC(=O)NCBr; COC(=O)CNC([NH])=O + [CH2]Br; 92.4
hydroxymethyl: COC(=O)CNC(=O)NCCO; COC(=O)CNC([NH])=O + [CH2]CO; 92.4
trifluoromethyl: COC(=O)CNC(=O)NCC(F)(F)F; COC(=O)CNC([NH])=O + [CH2]C(F)(F)F; 92.5
tert-butyl: COC(=O)CNC(=O)NCC(C)(C)C; COC(=O)CNC([NH])=O + [CH2]C(C)(C)C; 92.6
benzyl: COC(=O)CNC(=O)NCCc1ccccc1; COC(=O)CNC([NH])=O + [CH2]Cc1ccccc1; 93.4
hydroxy: COC(=O)CNC(=O)NCO; COC(=O)CNC([NH])=O + [CH2]O; 94.6
methylsulfonyl: COC(=O)CNC(=O)NCS(C)(=O)=O; COC(=O)CNC([NH])=O + [CH2]S(C)(=O)=O; 95.2